Binding of pairs of molecules, computed (isolated molecules, best geometry found, against the relaxed molecules far apart, machine-learned potential, ±0.1 kcal/mol)

pair	energy gained on contact (kcal/mol)	closest contact
CN (methylamine) with c1ccoc1 (furan)	3.6	H···O 2.47 Å
N=C/C=C/Cl with FC(F)F (fluoroform)	4.7	N···H 2.32 Å
N#CCO[SiH3] with Fc1ccccc1 (fluorobenzene)	5.1	H···C 2.85 Å

16
CN and c1ccoc1, energy gained on contact 3.6 kcal/mol
C -1.630 1.422 -1.430
N -2.239 0.687 -0.322
H -2.167 1.193 -2.349
H -1.617 2.508 -1.304
H -0.603 1.085 -1.555
H -3.192 0.991 -0.183
H -1.741 0.889 0.535
C 2.448 -1.126 0.994
C 1.485 -1.875 0.241
C 0.346 -1.144 0.249
O 0.526 0.009 0.953
C 1.812 -0.001 1.398
H 3.469 -1.389 1.204
H 1.626 -2.827 -0.239
H -0.636 -1.272 -0.171
H 2.114 0.850 1.979

14
N=C/C=C/Cl and FC(F)F, energy gained on contact 4.7 kcal/mol
N -1.573 -0.421 -0.185
C -1.026 0.120 -1.206
C 0.339 0.621 -1.148
C 0.889 1.183 -2.227
Cl 2.486 1.802 -2.247
H -2.524 -0.709 -0.404
H -1.544 0.235 -2.161
H 0.883 0.526 -0.219
H 0.366 1.289 -3.166
F 0.706 -2.188 2.643
C 0.284 -0.926 2.551
F -0.067 -0.518 3.770
F 1.318 -0.177 2.149
H -0.538 -0.838 1.848

22
N#CCO[SiH3] and Fc1ccccc1, energy gained on contact 5.1 kcal/mol
N -0.828 -2.924 -1.202
C -1.004 -2.267 -0.268
C -1.221 -1.420 0.919
O -2.486 -0.811 0.895
Si -2.791 0.568 0.039
H -1.160 -2.052 1.803
H -0.407 -0.690 0.966
H -1.983 1.676 0.583
H -2.450 0.380 -1.382
H -4.224 0.826 0.218
F -0.029 2.147 -1.694
C 0.760 1.351 -0.955
C 1.109 0.109 -1.453
C 1.932 -0.705 -0.680
C 2.382 -0.273 0.563
C 2.008 0.980 1.041
C 1.188 1.806 0.281
H 0.737 -0.211 -2.415
H 2.206 -1.682 -1.050
H 3.023 -0.909 1.157
H 2.356 1.319 2.007
H 0.882 2.783 0.626